**Electron affinities of radicals, computed (gas phase, 298.15 K, machine-learned potential, ±0.02 eV)**

radical,anion,electron affinity (eV)
CC([CH]C#N)C(F)(F)F,CC([CH-]C#N)C(F)(F)F,1.926